Reaction enthalpies from bond strengths (computed, isolated molecules, 298.15 K, bond dissociation enthalpies in kJ/mol, ±2 kJ/mol):

COC(=O)CCCCCC(F)(F)F + ammonia, N → NCCCCCC(F)(F)F + methyl formate, COC=O: ΔH 68.2 kJ/mol
  broken: C-C in COC(=O)CCCCCC(F)(F)F 392.1, N-H in ammonia, N 448.6
  formed: C-N in NCCCCCC(F)(F)F 356.6, C-H in methyl formate, COC=O 415.9

COC(=O)CCCCCCl + ammonia, N → NC(=O)CCCCCCl + methanol, CO: ΔH 17.6 kJ/mol
  broken: C-O in COC(=O)CCCCCCl 420.7, N-H in ammonia, N 448.6
  formed: C-N in NC(=O)CCCCCCl 413.6, O-H in methanol, CO 438.1